Isomers (calculated, isolated molecules, 298.15 K):

C5H8O4S2 (±0.5 kcal/mol):

| isomer | ΔH relative to the lowest isomer listed (kcal/mol) |
| --- | --- |
| O=C(O)CCSSCC(=O)O | 0.0 |
| COC(=O)CSSCC(=O)O | 12.1 |
| CS(=O)(=O)[C@H]1C[C@H](S)OC1=O | 30.2 |
| CS(=O)(=O)[C@H]1C[C@H](S)C(=O)O1 | 31.7 |
| C[S@](=O)CSC(=O)CC(=O)O | 31.9 |
| C[S@](=O)CC(=O)OC(=O)CS | 39.1 |
| CSC(=O)CC(=O)S(C)(=O)=O | 43.1 |
| CS(=O)(=O)CC(=O)C(=O)CS | 47.1 |
| C[S@](=O)COC(=S)CC(=O)O | 47.9 |
| CS(=O)(=O)CC(=S)OCC=O | 57.4 |
| CS(=O)(=O)COC(=S)CC=O | 58.9 |

C11H12N2 (±0.2 kcal/mol):

| isomer | ΔH relative to the lowest isomer listed (kcal/mol) |
| --- | --- |
| CC#C[C@H]1N[C@@H]1c1ccc(N)cc1 | 0.0 |
| CC#C[C@H]1N[C@H]1c1ccc(N)cc1 | 1.9 |

C8H12NOP (±0.5 kcal/mol):

| isomer | ΔH relative to the lowest isomer listed (kcal/mol) |
| --- | --- |
| CC#CC[C@](O)(C#N)P(C)C | 0.0 |
| CC#C[C@](O)(C#N)CP(C)C | 3.8 |

C5H5BrN2O (±0.4 kcal/mol):

| isomer | ΔH relative to the lowest isomer listed (kcal/mol) |
| --- | --- |
| N#CCCC(=O)/N=C\Br | 0.0 |
| COc1cnc(Br)cn1 | 0.3 |
| N#CC[C@](O)(C#N)CBr | 2.2 |